**Bond lengths and angles, computed (isolated molecules, atoms numbered as in the SMILES, hydrogens last)**

**COC(=O)c1cc(C(=O)N(P(C)C)C(F)(F)C=O)c(F)nc1Cl**

bond: length (Å)
C1-O2: 1.434
O2-C3: 1.343
C3=O4: 1.202
C3-C5: 1.491
C5:C6: 1.394
C6:C7: 1.385
C7-C8: 1.491
C8=O9: 1.219
C8-N10: 1.381
N10-P11: 1.766
P11-C12: 1.826
P11-C13: 1.824
N10-C14: 1.436
C14-F15: 1.349
C14-F16: 1.357
C14-C17: 1.543
C17=O18: 1.198
C7:C19: 1.391
C19-F20: 1.327
C19:N21: 1.305
N21:C22: 1.327
C22-Cl23: 1.714
C22:C5: 1.400
C1-H24: 1.086
C1-H25: 1.083
C1-H26: 1.086
C6-H27: 1.079
C12-H28: 1.087
C12-H29: 1.091
C12-H30: 1.088
C13-H31: 1.091
C13-H32: 1.088
C13-H33: 1.086
C17-H34: 1.097

angle: value (degrees)
C1-O2-C3: 114.1
O2-C3-O4: 123.7
O2-C3-C5: 110.6
O4-C3-C5: 125.7
C3-C5-C6: 119.7
C3-C5-C22: 123.6
C6-C5-C22: 116.7
C5-C6-C7: 121.0
C6-C7-C8: 118.5
C6-C7-C19: 115.6
C8-C7-C19: 125.6
C7-C8-O9: 119.6
C7-C8-N10: 119.3
O9-C8-N10: 121.1

**COC(=O)c1cc(C(=O)OCCO)cc2nccnc12**

bond: length (Å)
C1-O2: 1.433
O2-C3: 1.334
C3=O4: 1.205
C3-C5: 1.494
C5:C6: 1.371
C6:C7: 1.414
C7-C8: 1.488
C8=O9: 1.211
C8-O10: 1.331
O10-C11: 1.447
C11-C12: 1.520
C12-O13: 1.407
C7:C14: 1.373
C14:C15: 1.410
C15:N16: 1.364
N16:C17: 1.308
C17:C18: 1.419
C18:N19: 1.309
N19:C20: 1.362
C20:C5: 1.421
C20:C15: 1.415
C1-H21: 1.087
C1-H22: 1.083
C1-H23: 1.087
C6-H24: 1.079
C11-H25: 1.089
C11-H26: 1.086
C12-H27: 1.096
C12-H28: 1.089
O13-H29: 0.964
C14-H30: 1.080
C17-H31: 1.083
C18-H32: 1.083

angle: value (degrees)
C1-O2-C3: 114.3
O2-C3-O4: 124.4
O2-C3-C5: 112.0
O4-C3-C5: 123.5
C3-C5-C6: 118.0
C3-C5-C20: 122.0
C6-C5-C20: 119.9
C5-C6-C7: 120.6
C6-C7-C8: 121.5
C6-C7-C14: 120.5
C8-C7-C14: 117.9
C7-C8-O9: 123.4
C7-C8-O10: 112.4
O9-C8-O10: 124.3

**COC(=O)c1cc(C(C)(C)[C@H](O)c2nnon2)co1**

bond: length (Å)
C1-O2: 1.433
O2-C3: 1.335
C3=O4: 1.207
C3-C5: 1.467
C5:C6: 1.360
C6:C7: 1.432
C7-C8: 1.504
C8-C9: 1.529
C8-C10: 1.527
C8-C11: 1.553
C11-O12: 1.409
C11-C13: 1.498
C13:N14: 1.384
N14:N15: 1.254
N15:O16: 1.388
O16:N17: 1.360
C7:C18: 1.364
C18:O19: 1.353
O19:C5: 1.357
N17:C13: 1.297
C1-H20: 1.083
C1-H21: 1.087
C1-H22: 1.087
C6-H23: 1.076
C9-H24: 1.089
C9-H25: 1.087
C9-H26: 1.091
C10-H27: 1.089
C10-H28: 1.090
C10-H29: 1.089
C11-H30: 1.090
O12-H31: 0.963
C18-H32: 1.075

angle: value (degrees)
C1-O2-C3: 114.0
O2-C3-O4: 124.8
O2-C3-C5: 112.5
O4-C3-C5: 122.7
C3-C5-C6: 129.4
C3-C5-O19: 119.9
C6-C5-O19: 110.7
C5-C6-C7: 106.4
C6-C7-C8: 127.4
C6-C7-C18: 105.0
C8-C7-C18: 127.6
C7-C8-C9: 110.3
C7-C8-C10: 111.0
C7-C8-C11: 109.4

**COC(=O)c1cc(C(C)=O)c([Si](C)(C)CNN)c2nccnc12**

bond: length (Å)
C1-O2: 1.432
O2-C3: 1.332
C3=O4: 1.207
C3-C5: 1.493
C5:C6: 1.372
C6:C7: 1.414
C7-C8: 1.500
C8-C9: 1.505
C8=O10: 1.216
C7:C11: 1.387
C11-Si12: 1.906
Si12-C13: 1.875
Si12-C14: 1.858
Si12-C15: 1.893
C15-N16: 1.459
N16-N17: 1.429
C11:C18: 1.426
C18:N19: 1.365
N19:C20: 1.308
C20:C21: 1.416
C21:N22: 1.309
N22:C23: 1.362
C23:C5: 1.418
C23:C18: 1.419
C1-H24: 1.087
C1-H25: 1.084
C1-H26: 1.087
C6-H27: 1.081
C9-H28: 1.086
C9-H29: 1.087
C9-H30: 1.091
C13-H31: 1.087
C13-H32: 1.092
C13-H33: 1.092
C14-H34: 1.090
C14-H35: 1.091
C14-H36: 1.090
C15-H37: 1.103
C15-H38: 1.090
N16-H39: 1.011
N17-H40: 1.013
N17-H41: 1.018
C20-H42: 1.083
C21-H43: 1.083

angle: value (degrees)
C1-O2-C3: 114.3
O2-C3-O4: 124.1
O2-C3-C5: 112.9
O4-C3-C5: 122.9
C3-C5-C6: 117.1
C3-C5-C23: 124.0
C6-C5-C23: 119.0
C5-C6-C7: 122.0
C6-C7-C8: 117.2
C6-C7-C11: 121.3
C8-C7-C11: 121.3
C7-C8-C9: 118.7
C7-C8-O10: 119.1
C9-C8-O10: 121.9